**Enthalpies of isomers, computed (gas phase, 298.15 K, from a machine-learned potential, ±0.009 eV)**

**C12H20N4O2S**

| isomer | ΔH relative to the lowest isomer listed (eV) |
| --- | --- |
| OCc1c(NO)ncn1CN[C@@H]1CC[C@H]2CCS[C@H]21 | 0.000 |
| OCc1c(NO)ncn1CN[C@@H]1CC[C@@H]2CCS[C@@H]21 | 0.053 |
| OCc1c(NO)ncn1CN[C@@H]1CC[C@@H]2CCS[C@H]21 | 0.356 |
| OCc1c(NO)ncn1CN[C@@H]1CC[C@H]2CCS[C@@H]21 | 0.399 |

**C11H13N**

| isomer | ΔH relative to the lowest isomer listed (eV) |
| --- | --- |
| C=C/C=N/CCc1ccccc1 | 0.000 |
| C=C/C=N\CCc1ccccc1 | 0.140 |

**C4H9NO**

| isomer | ΔH relative to the lowest isomer listed (eV) |
| --- | --- |
| C[C@@H](N)[C@@H]1CO1 | 0.000 |
| C[C@@H](N)[C@H]1CO1 | 0.006 |

**C10H14O**

| isomer | ΔH relative to the lowest isomer listed (eV) |
| --- | --- |
| C#CC/C=C/[C@@H](C=O)C(C)C | 0.000 |
| C#CC/C=C\[C@@H](C=O)C(C)C | 0.070 |